Computed tautomeric equilibria (isolated molecules, 298.15 K, machine-learned potential, ±1.4 kJ/mol)

tautomer A: tautomer B; ΔH (A to B) (kJ/mol); ΔG (A to B) (kJ/mol)
S=c1[nH]c(Cl)cs1: Sc1nc(Cl)cs1; 3.2; 1.1